## Reaction thermochemistry (calculated, gas phase, 298.15 K, machine-learned potential, ±0.7 kcal/mol)

| reaction | reaction enthalpy (kcal/mol) |
| --- | --- |
| CS(=O)(=O)c1cc(S)cnc1Cl + hydrogen chloride (Cl) ⇌ CS(=O)(=O)c1cncc(S)c1 + chlorine (ClCl) | 27.2 |
| CS(=O)(=O)c1cncc(S)c1[N+](=O)[O-] + water (O) ⇌ CS(=O)(=O)c1cncc(S)c1 + nitric acid (O[N+](=O)[O-]) | 20.7 |
| O=S(=O)(CCl)c1cncc(S)c1 + hydrogen chloride (Cl) ⇌ CS(=O)(=O)c1cncc(S)c1 + chlorine (ClCl) | 22.9 |
| CS(=O)(=O)c1cc(S)cnc1[N+](=O)[O-] + water (O) ⇌ CS(=O)(=O)c1cncc(S)c1 + nitric acid (O[N+](=O)[O-]) | 23.0 |
| CSc1cc(C(=O)O)cnc1[N+](=O)[O-] + water (O) ⇌ CSc1cncc(C(=O)O)c1 + nitric acid (O[N+](=O)[O-]) | 23.9 |
| CSc1cnc(Cl)c(C(=O)O)c1 + hydrogen chloride (Cl) ⇌ CSc1cncc(C(=O)O)c1 + chlorine (ClCl) | 24.8 |
| CS(=O)c1cncc(C(=O)O)c1 + water (O) ⇌ CSc1cncc(C(=O)O)c1 + hydrogen peroxide (OO) | 48.7 |
| 3-methylthiopyridine (CSc1cccnc1) + carbon dioxide (O=C=O) ⇌ CSc1cncc(C(=O)O)c1 | 4.5 |
| CC(=O)c1cncc(SCCl)c1 + hydrogen chloride (Cl) ⇌ CSc1cncc(C(C)=O)c1 + chlorine (ClCl) | 25.5 |
| CSc1cncc(C(C)O)c1 ⇌ CSc1cncc(C(C)=O)c1 + hydrogen ([H][H]) | 11.4 |
| CN=C(C)c1cncc(SC)c1 + water (O) ⇌ CSc1cncc(C(C)=O)c1 + methylamine (CN) | 0.4 |
| CSc1cncc(C(=O)CCl)c1 + hydrogen chloride (Cl) ⇌ CSc1cncc(C(C)=O)c1 + chlorine (ClCl) | 23.6 |
| propane (CCC) + CSc1cncc(C)c1 ⇌ CSc1cncc(C(C)C)c1 + methane (C) | -3.9 |
| CSc1cnc(Cl)c(C(C)C)c1 + hydrogen chloride (Cl) ⇌ CSc1cncc(C(C)C)c1 + chlorine (ClCl) | 30.8 |
| CC(C)c1cncc(SCCl)c1 + hydrogen chloride (Cl) ⇌ CSc1cncc(C(C)C)c1 + chlorine (ClCl) | 26.5 |
| ethane (CC) + CCc1cncc(SC)c1 ⇌ CSc1cncc(C(C)C)c1 + methane (C) | -3.9 |
| CSc1cncc(C(F)(F)F)c1[N+](=O)[O-] + water (O) ⇌ CSc1cncc(C(F)(F)F)c1 + nitric acid (O[N+](=O)[O-]) | 18.7 |
| CS(=O)c1cncc(C(F)(F)F)c1 + water (O) ⇌ CSc1cncc(C(F)(F)F)c1 + hydrogen peroxide (OO) | 48.9 |
| FC(F)(F)c1cncc(SCCl)c1 + hydrogen chloride (Cl) ⇌ CSc1cncc(C(F)(F)F)c1 + chlorine (ClCl) | 25.7 |
| CSc1cc(C(F)(F)F)cnc1[N+](=O)[O-] + water (O) ⇌ CSc1cncc(C(F)(F)F)c1 + nitric acid (O[N+](=O)[O-]) | 23.4 |
| CN=Cc1cncc(SC)c1 + water (O) ⇌ CSc1cncc(C=O)c1 + methylamine (CN) | 6.0 |
| CSc1cncc(C(=O)O)c1 + water (O) ⇌ CSc1cncc(C=O)c1 + hydrogen peroxide (OO) | 87.0 |
| CS(=O)c1cncc(C=O)c1 + water (O) ⇌ CSc1cncc(C=O)c1 + hydrogen peroxide (OO) | 48.3 |
| CSc1cncc(C(O)O)c1 ⇌ CSc1cncc(C=O)c1 + water (O) | 3.7 |